Distorted molecules, computed positions (Å) and forces (eV/Å, ±0.009). Atoms in the order of the SMILES, hydrogens last

O=[N+]([O-])C[C@H](O)[C@H](O)c1ccc(C(F)(F)F)cc1:

Energy above the relaxed shape: 0.516 eV

atom  x (Å)   y (Å)   z (Å)   Fx (eV/Å)  Fy (eV/Å)  Fz (eV/Å)
O1    -3.492  2.025   0.019   0.212      2.450      0.892
N2    -3.466  0.899   -0.324  -1.771     -2.147     -1.801
O3    -4.363  0.388   -1.060  1.345      0.170      0.864
C4    -2.373  0.032   0.138   0.076      -1.097     0.301
C5    -1.838  -0.828  -0.984  0.558      -0.423     -1.688
O6    -2.742  -1.840  -1.438  -0.585     0.893      0.391
C7    -0.585  -1.628  -0.563  -0.983     0.876      0.813
O8    -0.932  -2.452  0.515   -1.642     -1.452     -0.409
C9    0.524   -0.740  -0.153  0.714      0.640      1.680
C10   1.179   0.031   -1.088  1.358      0.950      -0.785
C11   2.226   0.925   -0.738  -1.548     -1.666     2.913
C12   2.547   1.028   0.656   -0.345     0.081      -2.587
C13   3.652   1.951   1.021   1.301      0.775      -0.199
F14   4.869   1.375   0.773   -0.810     0.287      0.321
F15   3.610   2.303   2.296   0.125      -0.305     0.577
F16   3.688   3.136   0.349   -0.437     -0.969     -0.137
C17   1.889   0.245   1.597   0.227      0.809      -1.474
C18   0.888   -0.601  1.222   -1.185     -1.056     -1.127
H19   -1.591  0.661   0.550   -0.146     0.104      0.058
H20   -2.809  -0.631  0.904   0.220      0.404      -0.191
H21   -1.548  -0.208  -1.872  -0.226     -0.135     0.745
H22   -3.598  -1.376  -1.576  0.593      -0.419     0.110
H23   -0.291  -2.199  -1.408  0.236      -0.630     -0.928
H24   -1.734  -2.967  0.191   1.463      0.881      0.667
H25   0.945   -0.062  -2.150  -0.080     -0.042     0.261
H26   2.740   1.495   -1.441  0.646      0.794      -1.072
H27   2.149   0.382   2.585   0.412      0.043      2.015
H28   0.343   -1.196  1.956   0.269      0.185      -0.209

O/N=C(/CBr)C(F)(F)F:

Energy above the relaxed shape: 0.133 eV

atom  x (Å)   y (Å)   z (Å)   Fx (eV/Å)  Fy (eV/Å)  Fz (eV/Å)
O1    2.057   0.884   -0.275  0.598      0.458      -0.028
N2    0.771   1.200   0.062   -0.632     0.250      0.086
C3    -0.053  0.225   -0.028  -0.423     0.856      0.498
C4    -1.485  0.503   0.374   1.466      0.508      0.032
Br5   -1.869  -0.269  2.076   -0.095     -0.236     0.731
C6    0.364   -1.147  -0.443  -0.002     0.042      -1.234
F7    -0.687  -1.953  -0.483  -0.479     -0.364     -0.056
F8    0.918   -1.140  -1.660  -0.346     0.210      -0.590
F9    1.263   -1.673  0.323   0.890      -0.643     1.574
H10   2.517   1.738   -0.178  -0.294     -0.621     -0.052
H11   -1.651  1.569   0.446   0.108      0.051      0.011
H12   -2.175  0.060   -0.279  -0.792     -0.512     -0.975

FCc1cc(-c2ccc(Cl)cc2)[nH]n1:

Energy above the relaxed shape: 9.625 eV

atom  x (Å)   y (Å)   z (Å)   Fx (eV/Å)  Fy (eV/Å)  Fz (eV/Å)
F1    0.390   1.330   -4.459  2.282      0.553      -1.875
C2    -0.752  1.596   -3.887  -5.192     -0.051     2.095
C3    -0.518  1.356   -2.361  -1.604     -3.624     -2.305
C4    -0.185  0.165   -1.654  1.987      -4.239     -3.219
C5    -0.367  0.402   -0.288  4.763      -5.231     -0.206
C6    0.252   -0.481  1.050   -7.941     9.502      -3.783
C7    -0.574  0.003   2.134   11.228     -7.559     -3.404
C8    -0.235  -0.818  3.117   -3.081     -1.637     8.726
C9    0.726   -1.768  3.095   4.431      -1.810     -0.742
Cl10  1.495   -2.629  4.553   -1.544     1.061      -1.550
C11   1.609   -1.915  1.844   4.769      -13.536    20.156
C12   1.347   -1.217  0.999   -2.630     11.292     -21.997
N13   -0.693  1.656   -0.317  -1.509     -0.393     0.094
N14   -1.053  2.088   -1.476  -0.397     6.069      -0.299
H15   -1.343  2.645   -3.995  2.376      -1.714     -0.054
H16   -1.565  0.893   -4.399  1.588      0.945      1.489
H17   0.157   -0.824  -2.313  -0.817     2.557      2.458
H18   -1.358  0.445   2.059   -8.853     5.593      -1.003
H19   -0.970  -0.776  4.154   2.411      -0.173     -2.621
H20   2.502   -2.531  1.881   -0.418     -0.292     0.318
H21   1.792   -1.253  -0.246  -0.800     0.070      3.933
H22   -0.870  2.220   0.396   -1.050     2.620      3.792

CC(=O)CC(=O)SCS(C)(=O)=O:

Energy above the relaxed shape: 0.406 eV

atom  x (Å)   y (Å)   z (Å)   Fx (eV/Å)  Fy (eV/Å)  Fz (eV/Å)
C1    -3.614  0.874   0.593   -0.035     -0.146     0.596
C2    -2.174  0.497   0.396   -1.464     -1.141     -1.321
O3    -1.847  -0.095  -0.607  0.452      -0.027     -0.470
C4    -1.228  0.742   1.475   1.629      1.602      1.758
C5    0.162   0.165   1.197   -0.744     -1.328     0.526
O6    0.406   -0.997  1.487   0.097      1.143      -0.412
S7    1.290   1.283   0.436   -0.889     0.526      0.245
C8    2.601   0.170   0.149   1.528      0.965      -1.019
S9    2.615   -0.514  -1.524  2.183      -3.488     2.810
C10   1.151   -1.499  -1.627  0.946      0.271      -1.032
O11   3.775   -1.400  -1.517  -1.272     0.589      -0.038
O12   2.605   0.542   -2.415  -0.532     2.793      -2.462
H13   -3.662  1.896   0.902   -0.149     0.797      0.230
H14   -4.202  0.750   -0.312  0.189      -0.228     0.108
H15   -4.023  0.294   1.438   0.062      0.088      -0.448
H16   -1.124  1.851   1.620   -0.218     -0.778     -0.056
H17   -1.591  0.337   2.438   0.136      0.106      -0.507
H18   3.566   0.740   0.239   -0.853     -0.635     -0.282
H19   2.592   -0.611  0.857   -0.075     -1.005     0.814
H20   0.301   -0.850  -1.546  -0.552     0.027      0.109
H21   1.241   -2.256  -0.879  -0.228     -0.348     0.545
H22   1.239   -1.959  -2.624  -0.210     0.216      0.306

O=C(Cc1cccs1)C[C@H](O)OC(F)(F)F:

Energy above the relaxed shape: 8.155 eV

atom  x (Å)   y (Å)   z (Å)   Fx (eV/Å)  Fy (eV/Å)  Fz (eV/Å)
O1    -2.459  0.932   0.557   0.847      -2.089     1.231
C2    -1.929  -0.178  0.241   -0.499     6.095      2.762
C3    -2.096  -0.391  -1.146  4.580      1.403      -2.493
C4    -0.674  -0.213  -1.851  -8.075     -12.160    1.841
C5    0.048   0.694   -2.061  10.138     13.555     -0.622
C6    1.557   0.480   -2.659  -6.367     -1.212     1.335
C7    1.542   -0.783  -3.025  2.496      -4.492     -0.198
S8    0.251   -1.979  -2.605  -0.338     4.270      0.507
C9    -1.011  -0.931  1.176   -10.358    7.552      9.932
C10   -0.175  -0.014  2.217   -2.221     -4.355     -2.436
O11   -1.091  0.663   3.006   7.713      -3.341     4.600
O12   0.673   0.707   1.268   1.838      -0.112     4.456
C13   1.939   0.923   1.912   -0.649     -2.194     -1.181
F14   1.914   1.528   3.111   -0.321     -1.532     -0.899
F15   2.583   1.620   1.105   1.662      3.658      -2.344
F16   2.763   -0.233  1.869   -2.203     0.580      1.831
H17   -2.700  0.338   -1.591  -1.253     0.652      -0.312
H18   -2.360  -1.333  -1.250  -1.642     -4.537     -1.482
H19   -0.146  1.863   -1.546  0.270      -3.457     -1.678
H20   2.313   1.161   -2.667  1.657      1.764      -0.160
H21   2.481   -1.387  -3.295  -1.362     1.273      -0.036
H22   -1.833  -1.456  1.897   2.308      0.346      -1.780
H23   -0.511  -1.396  0.631   8.182      -8.341     -7.579
H24   0.402   -0.971  2.767   -1.004     3.506      -0.677
H25   -1.734  1.044   2.581   -5.400     3.168      -4.618

N#CCC1=C[C@H](O)C1:

Energy above the relaxed shape: 5.394 eV

atom  x (Å)   y (Å)   z (Å)   Fx (eV/Å)  Fy (eV/Å)  Fz (eV/Å)
N1    -3.221  0.114   1.415   7.028      0.791      -8.586
C2    -2.405  0.196   0.359   -13.749    -1.317     18.027
C3    -1.793  0.192   -0.730  7.832      -3.993     -9.624
C4    -0.273  0.011   -0.368  -1.160     -2.862     -1.861
C5    0.600   -0.952  -0.819  0.370      9.689      11.116
C6    1.865   -0.190  -0.083  -5.335     0.220      0.800
O7    2.491   -0.894  0.893   0.764      -1.595     0.666
C8    0.485   0.676   0.626   4.783      0.945      0.762
H9    -1.936  -0.677  -1.560  -0.402     1.738      2.132
H10   -1.854  1.067   -1.245  -0.339     2.700      -1.601
H11   0.721   -1.355  -1.590  0.914      -6.980     -11.359
H12   2.483   0.507   -0.676  -0.109     -0.781     0.365
H13   1.843   -1.566  1.213   0.943      0.882      -0.366
H14   0.840   1.687   0.499   -0.932     0.774      -0.130
H15   0.494   0.456   1.698   -0.610     -0.210     -0.343